Bond strengths (calculated, gas phase, 298.15 K, from a machine-learned potential, ±0.6 kcal/mol):

CC(=O)Oc1c[nH]c2cc(C(N)=O)ccc12

bond	radicals formed	bond dissociation enthalpy (kcal/mol)
C-H	CC(=O)Oc1[c][nH]c2cc(C(N)=O)ccc12 + [H] (hydrogen atom)	120.0
C-H	CC(=O)Oc1c[nH]c2cc(C(N)=O)c[c]c12 + [H] (hydrogen atom)	114.0
C-H	CC(=O)Oc1c[nH]c2[c]c(C(N)=O)ccc12 + [H] (hydrogen atom)	112.8
C-H	CC(=O)Oc1c[nH]c2cc(C(N)=O)[c]cc12 + [H] (hydrogen atom)	111.2
N-H	CC(=O)Oc1c[nH]c2cc(C([NH])=O)ccc12 + [H] (hydrogen atom)	110.0
C-O	CC([O])=O + NC(=O)c1ccc2[c]c[nH]c2c1	104.8
C-C	CC(=O)Oc1c[nH]c2c[c]ccc12 + N[C]=O	101.8
C-H	[CH2]C(=O)Oc1c[nH]c2cc(C(N)=O)ccc12 + [H] (hydrogen atom)	97.9
C-N	CC(=O)Oc1c[nH]c2cc([C]=O)ccc12 + [NH2] (amino radical)	97.5
C-C	[CH3] (methyl radical) + NC(=O)c1ccc2c(O[C]=O)c[nH]c2c1	95.1
N-H	CC(=O)OC1=C[N]c2cc(C(N)=O)ccc21 + [H] (hydrogen atom)	89.5
C-O	C[C]=O (acetyl radical) + NC(=O)c1ccc2c([O])c[nH]c2c1	67.6

CC(=O)OCC(O)CS(C)(=O)=O

bond	radicals formed	bond dissociation enthalpy (kcal/mol)
O-H	CC(=O)OCC([O])CS(C)(=O)=O + [H] (hydrogen atom)	109.5
C-H	[CH2]S(=O)(=O)CC(O)COC(C)=O + [H] (hydrogen atom)	105.2
C-H	CC(=O)OCC(O)[CH]S(C)(=O)=O + [H] (hydrogen atom)	102.0
C-H	CC(=O)O[CH]C(O)CS(C)(=O)=O + [H] (hydrogen atom)	100.7
C-O	C[C]=O (acetyl radical) + CS(=O)(=O)CC(O)C[O]	99.4
C-H	[CH2]C(=O)OCC(O)CS(C)(=O)=O + [H] (hydrogen atom)	98.6
C-O	CC(=O)OC[CH]CS(C)(=O)=O + [OH] (hydroxyl radical)	95.3
C-C	[CH3] (methyl radical) + CS(=O)(=O)CC(O)CO[C]=O	95.1
C-O	CC([O])=O + [CH2]C(O)CS(C)(=O)=O	90.0
C-H	CC(=O)OC[C](O)CS(C)(=O)=O + [H] (hydrogen atom)	88.7
C-C	CC(=O)OC[CH]O + [CH2]S(C)(=O)=O	86.8
C-C	[CH2]OC(C)=O + CS(=O)(=O)C[CH]O	83.7
C-S	[CH2]C(O)COC(C)=O + C[S](=O)=O	73.8
C-S	CC(=O)OCC(O)C[S](=O)=O + [CH3] (methyl radical)	72.8